Enthalpies of isomers of C14H27N3O2 (computed, isolated molecules, 298.15 K, ±0.013 eV)

isomer	ΔH relative to the lowest isomer listed (eV)
C[C@H]([C@H]1CC[C@H]2CCO[C@H]21)[C@H]1N[C@@H](NO)CC[C@H]1N	0.000
C[C@H]([C@H]1CC[C@H]2CCO[C@@H]21)[C@@H]1N[C@H](NO)CC[C@@H]1N	0.482
C[C@H]([C@H]1CC[C@H]2CCO[C@@H]21)[C@H]1N[C@@H](NO)CC[C@@H]1N	0.551
C[C@H]([C@H]1CC[C@@H]2CCO[C@H]21)[C@H]1N[C@H](NO)CC[C@H]1N	0.624